# Computed reaction thermochemistry (isolated molecules, 298.15 K, ±0.8 kcal/mol)

reaction	type	ΔH (kcal/mol)
CN(C)C1CCCC(C(C)(C)C)N1 + chlorine (ClCl) = CN(C)C1NC(C(C)(C)C)CCC1Cl + hydrogen chloride (Cl)	chlorination of a saturated carbon	-29.7
CN(C)C1CCCC(C(F)(F)F)N1 + chlorine (ClCl) = CN(C)C1(Cl)CCCC(C(F)(F)F)N1 + hydrogen chloride (Cl)	chlorination of a saturated carbon	-36.0